# Calculated torsional profiles (isolated molecules, the rest relaxed at each angle, atoms numbered as in the SMILES, hydrogens last, ±0.4 kJ/mol)

## N[C@H]1C=C[C@@H](c2ccncc2)C=C1

C4-C5-C6-C7 angle (degrees): torsional energy (kJ/mol)
- -150: 1
- -120: 0
- -90: 1
- -60: 5
- -30: 14
- 0: 7
- 30: 1
- 60: 0
- 90: 1
- 120: 5
- 150: 13
- 180: 7

## C=C(C)c1ccon1

C1-C2-C4-C5 angle (degrees): torsional energy (kJ/mol)
- -150: 9
- -120: 13
- -90: 18
- -60: 13
- -30: 3
- 0: 0
- 30: 3
- 60: 13
- 90: 18
- 120: 13
- 150: 9
- 180: 8

## CC/C=C/C=C=O

C1-C2-C3-C4 angle (degrees): torsional energy (kJ/mol)
- -150: 4
- -120: 0
- -90: 3
- -60: 9
- -30: 5
- 0: 1
- 30: 5
- 60: 9
- 90: 3
- 120: 0
- 150: 4
- 180: 9